Computed bonds broken and formed (isolated molecules, 298.15 K, bond dissociation enthalpies in kcal/mol, from a machine-learned potential, ±0.5 kcal/mol)

NCC(=O)SCC1CC1 + [H][H] -> CC(=O)SCC1CC1 + N; broken C-N in NCC(=O)SCC1CC1 81.1, H-H in [H][H] 104.1; formed C-H in CC(=O)SCC1CC1 97.2, N-H in N 107.2; ΔH 185.2 - 204.4 = -19.2 kcal/mol